Relaxed molecules: calculated positions (Å); atoms in the order of the SMILES, hydrogens last

CC(=O)N/C=C\OCOC(C)=O:

Bonds of each atom but hydrogen, with their lengths:
C1: C2 1.506, H13 1.088, H14 1.089, H15 1.086
C2: C1 1.506, O3 1.214, N4 1.372
O3: C2 1.214
N4: C2 1.372, C5 1.384, H16 1.010
C5: N4 1.384, C6 1.335, H17 1.078
C6: C5 1.335, O7 1.388, H18 1.079
O7: C6 1.388, C8 1.403
C8: O7 1.403, O9 1.411, H19 1.088, H20 1.091
O9: C8 1.411, C10 1.349
C10: O9 1.349, C11 1.494, O12 1.207
C11: C10 1.494, H21 1.083, H22 1.088, H23 1.088
O12: C10 1.207

Double bonds: C2=O3, C5=C6, C10=O12

Angles: C1–C2–O3 123°, C1–C2–N4 115°, O3–C2–N4 122°, C2–N4–C5 122°, N4–C5–C6 123°, C5–C6–O7 121°, C6–O7–C8 113°, O7–C8–O9 107°, C8–O9–C10 116°, O9–C10–C11 111°, O9–C10–O12 124°, C11–C10–O12 125°

atom x y z
C1 -1.138 -2.734 -1.265
C2 -0.823 -1.575 -2.174
O3 -0.854 -1.658 -3.385
N4 -0.517 -0.407 -1.523
C5 -0.211 0.754 -2.212
C6 0.114 1.895 -1.600
O7 0.106 1.980 -0.215
C8 1.326 1.591 0.359
O9 1.120 1.482 1.751
C10 0.437 0.392 2.159
C11 0.212 0.425 3.636
O12 0.065 -0.482 1.415
H13 -0.788 -2.573 -0.247
H14 -2.218 -2.875 -1.247
H15 -0.689 -3.632 -1.679
H16 -0.465 -0.400 -0.514
H17 -0.249 0.677 -3.287
H18 0.350 2.801 -2.137
H19 2.086 2.360 0.237
H20 1.660 0.637 -0.052
H21 -0.253 -0.500 3.954
H22 -0.431 1.269 3.875
H23 1.159 0.575 4.151

FCCOC(=S)CS:

Bonds of each atom but hydrogen, with their lengths:
F1: C2 1.383
C2: F1 1.383, C3 1.498, H9 1.090, H10 1.090
C3: C2 1.498, O4 1.428, H11 1.089, H12 1.092
O4: C3 1.428, C5 1.333
C5: O4 1.333, S6 1.627, C7 1.500
S6: C5 1.627
C7: C5 1.500, S8 1.816, H13 1.088, H14 1.084
S8: C7 1.816, H15 1.338

Double bond: C5=S6

Angles: F1–C2–C3 110°, C2–C3–O4 107°, C3–O4–C5 118°, O4–C5–S6 126°, O4–C5–C7 109°, S6–C5–C7 125°, C5–C7–S8 111°

atom x y z
F1 2.167 -0.702 1.518
C2 1.019 -1.474 1.530
C3 -0.179 -0.618 1.252
O4 -0.079 -0.182 -0.104
C5 -1.024 0.632 -0.573
S6 -2.349 1.121 0.235
C7 -0.679 1.044 -1.973
S8 0.716 2.207 -1.994
H9 0.925 -1.929 2.516
H10 1.130 -2.251 0.774
H11 -0.211 0.250 1.909
H12 -1.099 -1.190 1.386
H13 -0.435 0.168 -2.571
H14 -1.518 1.570 -2.415
H15 1.614 1.354 -1.489

C[S@](=O)CC(=O)F:

Bonds of each atom but hydrogen, with their lengths:
C1: S2 1.794, H8 1.087, H9 1.086, H10 1.089
S2: C1 1.794, O3 1.479, C4 1.818
O3: S2 1.479
C4: S2 1.818, C5 1.495, H11 1.091, H12 1.088
C5: C4 1.495, O6 1.182, F7 1.345
O6: C5 1.182
F7: C5 1.345

Double bonds: S2=O3, C5=O6

Angles: C1–S2–O3 107°, C1–S2–C4 97°, O3–S2–C4 104°, S2–C4–C5 114°, C4–C5–O6 129°, C4–C5–F7 110°, O6–C5–F7 121°

atom x y z
C1 1.506 -0.357 0.606
S2 0.805 0.955 -0.396
O3 0.950 2.206 0.379
C4 -0.939 0.492 -0.171
C5 -1.328 -0.765 -0.880
O6 -0.632 -1.555 -1.418
F7 -2.662 -0.933 -0.843
H8 1.295 -1.318 0.144
H9 2.577 -0.177 0.631
H10 1.094 -0.284 1.611
H11 -1.148 0.408 0.896
H12 -1.519 1.327 -0.559

OC/C=C\CCO:

Bonds of each atom but hydrogen, with their lengths:
O1: C2 1.421, H8 0.964
C2: O1 1.421, C3 1.505, H9 1.088, H10 1.092
C3: C2 1.505, C4 1.338, H11 1.084
C4: C3 1.338, C5 1.498, H12 1.085
C5: C4 1.498, C6 1.527, H13 1.090, H14 1.089
C6: C5 1.527, O7 1.423, H15 1.092, H16 1.088
O7: C6 1.423, H17 0.962

Double bond: C3=C4

Angles: O1–C2–C3 113°, C2–C3–C4 125°, C3–C4–C5 125°, C4–C5–C6 111°, C5–C6–O7 112°

atom x y z
O1 1.566 1.417 0.989
C2 0.169 1.603 1.173
C3 -0.610 1.453 -0.106
C4 -1.064 0.290 -0.587
C5 -0.816 -1.053 0.029
C6 0.322 -1.774 -0.690
O7 1.532 -1.026 -0.657
H8 1.698 0.512 0.683
H9 0.055 2.614 1.558
H10 -0.212 0.919 1.934
H11 -0.784 2.354 -0.683
H12 -1.593 0.293 -1.534
H13 -1.710 -1.674 -0.032
H14 -0.551 -0.955 1.081
H15 0.041 -1.990 -1.723
H16 0.541 -2.718 -0.196
H17 1.418 -0.268 -1.238